Conformers, calculated (gas phase, atoms numbered as in the SMILES, hydrogens last, from a machine-learned potential, ±0.004 eV):

CC(=O)NCOCC(C)C

{"conformer": "1", "shape": "C1-C2-N4-C5 177°; C2-N4-C5-O6 -101°; N4-C5-O6-C7 73°; C5-O6-C7-C8 178°; O6-C7-C8-C9 -61°", "energy_above_the_lowest_ev": 0.000}
{"conformer": "2", "shape": "C1-C2-N4-C5 -13°; C2-N4-C5-O6 -69°; N4-C5-O6-C7 -68°; C5-O6-C7-C8 178°; O6-C7-C8-C9 176°", "energy_above_the_lowest_ev": 0.054}
{"conformer": "3", "shape": "C1-C2-N4-C5 -13°; C2-N4-C5-O6 -69°; N4-C5-O6-C7 -68°; C5-O6-C7-C8 -179°; O6-C7-C8-C9 61°", "energy_above_the_lowest_ev": 0.060}
{"conformer": "4", "shape": "C1-C2-N4-C5 -13°; C2-N4-C5-O6 -68°; N4-C5-O6-C7 -68°; C5-O6-C7-C8 177°; O6-C7-C8-C9 -63°", "energy_above_the_lowest_ev": 0.069}
{"conformer": "5", "shape": "C1-C2-N4-C5 -17°; C2-N4-C5-O6 -74°; N4-C5-O6-C7 -179°; C5-O6-C7-C8 178°; O6-C7-C8-C9 176°", "energy_above_the_lowest_ev": 0.093}

CC(=O)NCOCC(F)(F)F

{"conformer": "1", "shape": "C1-C2-N4-C5 178°; C2-N4-C5-O6 -97°; N4-C5-O6-C7 71°; C5-O6-C7-C8 177°; O6-C7-C8-F9 180°", "energy_above_the_lowest_ev": 0.000}
{"conformer": "2", "shape": "C1-C2-N4-C5 -178°; C2-N4-C5-O6 -95°; N4-C5-O6-C7 85°; C5-O6-C7-C8 97°; O6-C7-C8-F9 -61°", "energy_above_the_lowest_ev": 0.007}
{"conformer": "3", "shape": "C1-C2-N4-C5 176°; C2-N4-C5-O6 88°; N4-C5-O6-C7 49°; C5-O6-C7-C8 65°; O6-C7-C8-F9 168°", "energy_above_the_lowest_ev": 0.101}
{"conformer": "4", "shape": "C1-C2-N4-C5 -9°; C2-N4-C5-O6 -73°; N4-C5-O6-C7 -51°; C5-O6-C7-C8 -69°; O6-C7-C8-F9 -49°", "energy_above_the_lowest_ev": 0.113}
{"conformer": "5", "shape": "C1-C2-N4-C5 -16°; C2-N4-C5-O6 -75°; N4-C5-O6-C7 -175°; C5-O6-C7-C8 -87°; O6-C7-C8-F9 -175°", "energy_above_the_lowest_ev": 0.139}